## Heats of reaction, computed (gas phase, 298.15 K, from a machine-learned potential, ±2 kJ/mol)

reaction	type	heat of reaction (kJ/mol)	ΔG (kJ/mol)
CC#CC=CCO + C=CC=C ⇌ CC#CC1CC=CCC1CO	Diels-Alder reaction with 1,3-butadiene	-161	-97
CC#CC=CCO + [H][H] ⇌ CC=CC=CCO	hydrogenation of the C#C bond to C=C	-171	-130
CC#CC=CCO + Br ⇌ CC#CCC(Br)CO	addition of hydrogen bromide to the C=C bond	-70	-23
CC#CC=CCO + O ⇌ CC#CCC(O)CO	addition of water to the C=C bond	-48	1